Relaxed molecules, computed positions (Å). Atoms in no particular order

25
C10H11NO2Si
H 2.968 0.914 -1.599
N 4.193 -1.372 -2.160
C 1.150 0.195 -0.692
H -1.407 -1.780 0.507
Si -2.939 3.126 1.780
H -1.046 1.256 0.591
H 2.598 -3.331 -1.348
O 4.599 -2.507 -2.359
C 2.387 0.057 -1.297
C -1.521 0.293 0.734
H 0.373 -3.074 -0.268
C -3.486 1.351 1.835
H 0.762 1.189 -0.525
C 2.883 -1.220 -1.519
C 0.405 -0.928 -0.309
C -2.820 0.272 1.373
H -2.246 3.500 3.030
H -2.023 3.376 0.650
C 2.179 -2.356 -1.158
C 0.940 -2.198 -0.556
H -4.129 3.985 1.632
O 4.800 -0.352 -2.455
C -0.903 -0.834 0.334
H -3.268 -0.712 1.481
H -4.448 1.154 2.299

Bonds of each atom but hydrogen, with their lengths:
N2: O8 1.222, C14 1.466, O22 1.223
C3: C9 1.384, H13 1.080, C15 1.401
Si5: C12 1.858, H17 1.477, H18 1.476, H21 1.475
O8: N2 1.222
C9: H1 1.079, C3 1.384, C14 1.388
C10: H6 1.083, C16 1.448, C23 1.346
C12: Si5 1.858, C16 1.350, H25 1.086
C14: N2 1.466, C9 1.388, C19 1.384
C15: C3 1.401, C20 1.400, C23 1.461
C16: C10 1.448, C12 1.350, H24 1.087
C19: H7 1.078, C14 1.384, C20 1.387
C20: H11 1.083, C15 1.400, C19 1.387
O22: N2 1.223
C23: H4 1.086, C10 1.346, C15 1.461

Double bonds: N2=O22, C10=C23, C12=C16
Aromatic bonds: C3:C9, C3:C15, C9:C14, C14:C19, C15:C20, C19:C20

C23=C10 E: C15 and C16 on opposite sides
C16=C12 Z: C10 and Si5 on the same side

SMILES: O=[N+]([O-])c1ccc(/C=C/C=C\[SiH3])cc1

Atoms in the order of the SMILES: O22, N2, O8, C14, C19, C20, C15, C23, C10, C16, C12, Si5, C3, C9

30
C12H15NO2
C 0.550 -0.428 1.073
H -1.220 -0.668 -0.133
H -0.927 -0.537 -5.780
C -0.831 -0.541 0.868
C 2.111 0.114 -2.193
H -2.572 -0.292 6.185
H 0.177 -1.025 -4.475
H 0.236 0.673 -1.188
H 2.679 0.575 -4.148
H -1.311 -0.129 -4.094
H -1.051 -1.137 5.823
C -1.704 -0.535 1.941
C 0.155 -0.319 3.461
C -1.688 -0.292 5.556
O 0.168 0.981 -5.028
H 3.029 -0.430 -2.005
H -1.137 0.638 5.704
H -0.046 1.536 -3.053
H 1.034 2.506 -4.058
C 1.913 0.688 -3.389
N 1.494 -0.435 0.026
H 2.095 -0.292 2.533
C -1.217 -0.410 3.243
O -2.156 -0.404 4.227
H 0.557 -0.238 4.459
H -2.769 -0.637 1.794
C 1.185 0.145 -1.074
C 0.723 1.487 -3.830
C -0.503 -0.244 -4.824
C 1.027 -0.347 2.376

Bonds of each atom but hydrogen, with their lengths:
C1: C4 1.401, N21 1.410, C30 1.390
C4: C1 1.401, H2 1.081, C12 1.383
C5: H16 1.084, C20 1.341, C27 1.453
C12: C4 1.383, C23 1.396, H26 1.080
C13: C23 1.392, H25 1.079, C30 1.392
C14: H6 1.085, H11 1.091, H17 1.091, O24 1.413
O15: C28 1.414, C29 1.412
C20: C5 1.341, H9 1.084, C28 1.500
N21: C1 1.410, C27 1.281
C23: C12 1.396, C13 1.392, O24 1.360
O24: C14 1.413, C23 1.360
C27: C5 1.453, H8 1.092, N21 1.281
C28: O15 1.414, H18 1.094, H19 1.090, C20 1.500
C29: H3 1.086, H7 1.093, H10 1.095, O15 1.412
C30: C1 1.390, C13 1.392, H22 1.081

Double bonds: C5=C20, N21=C27
Aromatic bonds: C1:C4, C1:C30, C4:C12, C12:C23, C13:C23, C13:C30

C20=C5 Z: C28 and C27 on the same side
C27=N21 E: C5 and C1 on opposite sides

SMILES: COC/C=C\C=N\c1ccc(OC)cc1

Atoms in the order of the SMILES: C29, O15, C28, C20, C5, C27, N21, C1, C30, C13, C23, O24, C14, C12, C4

13
C4H6ClNO
H 0.621 1.100 -0.339
N 1.912 -0.751 -1.626
C -1.575 0.958 1.388
C 0.858 -1.063 -0.828
H -1.169 -1.100 0.777
Cl -0.973 2.616 1.148
H -1.531 0.762 2.458
C 0.226 0.109 -0.162
C -0.818 -0.083 0.640
H 2.222 0.192 -1.749
H 2.377 -1.494 -2.115
O 0.471 -2.207 -0.678
H -2.620 0.958 1.087

Bonds of each atom but hydrogen, with their lengths:
N2: C4 1.358, H10 1.000, H11 1.004
C3: Cl6 1.780, H7 1.089, C9 1.489, H13 1.087
C4: N2 1.358, C8 1.489, O12 1.217
Cl6: C3 1.780
C8: H1 1.081, C4 1.489, C9 1.330
C9: C3 1.489, H5 1.085, C8 1.330
O12: C4 1.217

Double bonds: C4=O12, C8=C9

C8=C9 E: C4 and C3 on opposite sides

SMILES: NC(=O)/C=C/CCl

Atoms in the order of the SMILES: N2, C4, O12, C8, C9, C3, Cl6

15
C3H9OPS
H 1.855 0.214 -0.948
S -2.605 0.485 0.102
H -1.180 2.745 -0.080
H -1.036 -2.208 -0.030
H 0.139 -1.657 -1.244
C 1.847 0.222 0.142
H 2.065 1.229 0.494
H -2.541 0.481 1.440
H -0.706 0.683 -1.239
C -0.026 -1.832 -0.180
P 0.226 -0.312 0.817
C -0.850 0.840 -0.162
O -0.486 2.150 0.217
H 0.676 -2.590 0.164
H 2.624 -0.448 0.508

Bonds of each atom but hydrogen, with their lengths:
S2: H8 1.340, C12 1.810
C6: H1 1.090, H7 1.089, P11 1.835, H15 1.089
C10: H4 1.088, H5 1.091, P11 1.835, H14 1.089
P11: C6 1.835, C10 1.835, C12 1.856
C12: S2 1.810, H9 1.098, P11 1.856, O13 1.411
O13: H3 0.961, C12 1.411

C12 [C@H]: H9, O13, S2 anticlockwise seen from P11

SMILES: CP(C)[C@H](O)S

Atoms in the order of the SMILES: C6, P11, C10, C12, O13, S2

32
C15H15NO
C 0.222 -1.563 4.151
C -0.022 -2.284 -0.008
H 1.169 0.694 -2.497
C -0.831 -1.157 1.975
H -1.681 -0.913 0.030
H -1.521 -0.475 2.452
C -0.910 -1.399 0.612
H 0.190 3.875 1.174
C 0.925 -2.951 0.777
H 1.773 2.516 -0.200
C 1.015 -2.713 2.138
C -0.093 3.591 0.163
O -1.773 0.226 -2.566
C 1.007 3.043 -0.771
H -1.934 2.277 -0.108
C -0.697 -0.220 -2.224
C -0.397 -1.674 -2.412
H -0.572 2.502 -2.166
C -0.078 -2.551 -1.452
H 0.148 -3.570 -1.749
H 1.488 3.728 -1.466
C -0.849 2.259 -0.032
H -0.548 1.533 0.725
H 0.902 0.161 -0.858
H -0.479 -2.020 -3.434
H 1.602 -3.653 0.310
C 0.137 -1.809 2.741
C -0.036 2.051 -1.330
N 0.295 -1.364 5.290
H 1.756 -3.220 2.739
C 0.416 0.659 -1.701
H -0.628 4.417 -0.303

Bonds of each atom but hydrogen, with their lengths:
C1: C27 1.434, N29 1.159
C2: C7 1.399, C9 1.399, C19 1.470
C4: H6 1.081, C7 1.387, C27 1.396
C7: C2 1.399, C4 1.387, H5 1.081
C9: C2 1.399, C11 1.385, H26 1.081
C11: C9 1.385, C27 1.397, H30 1.080
C12: H8 1.088, C14 1.544, C22 1.544, H32 1.089
O13: C16 1.214
C14: H10 1.091, C12 1.544, H21 1.088, C28 1.544
C16: O13 1.214, C17 1.496, C31 1.512
C17: C16 1.496, C19 1.339, H25 1.082
C19: C2 1.470, C17 1.339, H20 1.085
C22: C12 1.544, H15 1.088, H23 1.091, C28 1.546
C27: C1 1.434, C4 1.396, C11 1.397
C28: C14 1.544, H18 1.091, C22 1.546, C31 1.510
N29: C1 1.159
C31: H3 1.096, C16 1.512, H24 1.093, C28 1.510

Double bonds: O13=C16, C17=C19
Triple bond: C1#N29
Aromatic bonds: C2:C7, C2:C9, C4:C7, C4:C27, C9:C11, C11:C27

C19=C17 Z: C2 and C16 on the same side

SMILES: N#Cc1ccc(/C=C\C(=O)CC2CCC2)cc1

Atoms in the order of the SMILES: N29, C1, C27, C11, C9, C2, C19, C17, C16, O13, C31, C28, C22, C12, C14, C7, C4

21
C8H8ClNO2S
Cl 1.847 -2.604 1.175
H 1.986 -0.280 -0.703
C -0.916 -0.007 1.027
O 0.550 4.231 -0.328
C 0.176 -0.610 0.410
O -1.244 4.068 0.876
H -1.653 -0.619 1.528
H 1.698 2.191 -0.784
H 0.352 -3.796 -0.911
S -1.355 -2.448 -1.793
H -1.248 -1.120 -1.910
N -0.285 3.589 0.292
C 0.295 -2.108 0.409
H -1.912 1.861 1.469
H -0.491 -2.540 1.024
C 1.124 0.182 -0.241
C -1.074 1.373 0.997
C 0.242 -2.716 -0.984
H 1.052 -2.336 -1.602
C -0.123 2.129 0.336
C 0.980 1.559 -0.286

Bonds of each atom but hydrogen, with their lengths:
Cl1: C13 1.800
C3: C5 1.392, H7 1.081, C17 1.389
O4: N12 1.222
C5: C3 1.392, C13 1.503, C16 1.396
O6: N12 1.221
S10: H11 1.337, C18 1.810
N12: O4 1.222, O6 1.221, C20 1.470
C13: Cl1 1.800, C5 1.503, H15 1.087, C18 1.521
C16: H2 1.082, C5 1.396, C21 1.385
C17: C3 1.389, H14 1.079, C20 1.383
C18: H9 1.088, S10 1.810, C13 1.521, H19 1.087
C20: N12 1.470, C17 1.383, C21 1.389
C21: H8 1.078, C16 1.385, C20 1.389

Double bond: O6=N12
Aromatic bonds: C3:C5, C3:C17, C5:C16, C16:C21, C17:C20, C20:C21

C13 [C@H]: H15, Cl1, C18 anticlockwise seen from C5

SMILES: O=[N+]([O-])c1ccc([C@H](Cl)CS)cc1

Atoms in the order of the SMILES: O6, N12, O4, C20, C21, C16, C5, C13, Cl1, C18, S10, C3, C17

23
C7H13ClS2
H -1.949 1.759 -3.028
C 0.454 0.745 0.246
H 0.609 -0.640 3.197
C 0.948 -0.488 0.957
H 1.188 1.553 0.324
Cl -4.229 2.275 -2.796
H 1.707 0.649 2.666
C 2.379 -0.988 0.666
H 2.500 -1.791 -0.056
H 3.467 -1.122 2.649
C -2.838 1.152 -2.885
S -1.317 -0.778 -1.652
H 3.027 -0.157 0.386
H -3.617 -0.300 -1.498
H 0.230 -1.300 0.831
S 0.252 0.513 -1.545
H 2.229 -2.357 2.368
H -2.677 0.991 -0.742
C 1.345 -0.356 2.447
C -2.744 0.344 -1.614
H -2.993 0.515 -3.750
C 2.514 -1.325 2.168
H -0.486 1.107 0.663

Bonds of each atom but hydrogen, with their lengths:
C2: C4 1.507, H5 1.094, S16 1.817, H23 1.090
C4: C2 1.507, C8 1.544, H15 1.091, C19 1.548
Cl6: C11 1.790
C8: C4 1.544, H9 1.087, H13 1.090, C22 1.545
C11: H1 1.086, Cl6 1.790, C20 1.509, H21 1.085
S12: S16 2.035, C20 1.816
S16: C2 1.817, S12 2.035
C19: H3 1.089, C4 1.548, H7 1.090, C22 1.544
C20: C11 1.509, S12 1.816, H14 1.091, H18 1.088
C22: C8 1.545, H10 1.087, H17 1.089, C19 1.544

SMILES: ClCCSSCC1CCC1

Atoms in the order of the SMILES: Cl6, C11, C20, S12, S16, C2, C4, C19, C22, C8

22
C7H8F3NO3
C -0.769 0.911 0.855
H 2.786 -1.324 -2.145
H -1.981 -1.043 2.063
C 0.349 2.944 0.554
O 1.474 -0.920 -0.597
H 1.337 -0.384 1.702
C 1.751 -1.346 -1.859
H -1.500 -1.701 -1.696
H -1.434 1.121 0.021
N -1.645 -1.275 1.137
O 0.509 -0.820 1.930
H 0.543 -2.107 -3.496
C 0.131 -1.034 -0.430
F 1.559 3.462 0.465
O 0.466 1.620 0.698
F -0.336 3.280 -0.544
C -0.422 -0.576 0.888
F -0.281 3.517 1.586
C 0.616 -1.726 -2.492
H -1.233 1.195 1.801
H -1.473 -2.271 1.116
C -0.449 -1.520 -1.556

Bonds of each atom but hydrogen, with their lengths:
C1: H9 1.087, O15 1.433, C17 1.527, H20 1.091
C4: F14 1.319, O15 1.337, F16 1.337, F18 1.338
O5: C7 1.360, C13 1.358
C7: H2 1.074, O5 1.360, C19 1.354
N10: H3 1.012, C17 1.431, H21 1.011
O11: H6 0.963, C17 1.418
C13: O5 1.358, C17 1.501, C22 1.357
F14: C4 1.319
O15: C1 1.433, C4 1.337
F16: C4 1.337
C17: C1 1.527, N10 1.431, O11 1.418, C13 1.501
F18: C4 1.338
C19: C7 1.354, H12 1.076, C22 1.433
C22: H8 1.076, C13 1.357, C19 1.433

Aromatic bonds: O5:C7, O5:C13, C7:C19, C13:C22, C19:C22

SMILES: N[C@](O)(COC(F)(F)F)c1ccco1

Atoms in the order of the SMILES: N10, C17, O11, C1, O15, C4, F16, F14, F18, C13, C22, C19, C7, O5